Electron affinities of radicals (calculated, isolated molecules, 298.15 K, from a machine-learned potential, ±0.5 kcal/mol)

| radical | anion | electron affinity (kcal/mol) |
| --- | --- | --- |
| N#Cc1ccc([C]2CNC2=O)cc1 | N#Cc1ccc([C-]2CNC2=O)cc1 | 58.7 |
| N#Cc1ccc(C2C[N]C2=O)cc1 | N#Cc1ccc(C2C[N-]C2=O)cc1 | 76.6 |
| COCOC(=N)CB([O])O | COCOC(=N)CB([O-])O | 82.0 |
| [NH]CCCCCc1ccccc1 | [NH-]CCCCCc1ccccc1 | 19.3 |
| C=Cc1cc(F)ccc1[NH] | C=Cc1cc(F)ccc1[NH-] | 42.0 |
| N#Cc1cccc(C[NH])n1 | N#Cc1cccc(C[NH-])n1 | 33.6 |
| [CH2]C(=O)OC1CCC(C2CC2)C1 | [CH2-]C(=O)OC1CCC(C2CC2)C1 | 42.4 |